Distorted molecules: calculated positions (Å) and forces (eV/Å, ±0.009); atoms in the order of the SMILES, hydrogens last

C=C(/C=C/C1CC1)c1ccc(C#N)cc1:

Energy above the relaxed shape: 0.394 eV

atom x y z Fx Fy Fz
C1 1.959 -0.904 -2.349 -0.849 0.520 -0.384
C2 1.036 -0.537 -1.445 0.157 -0.506 0.275
C3 -0.349 -0.322 -1.824 -0.271 0.386 -0.195
C4 -1.312 0.254 -1.085 0.733 -0.805 -0.309
C5 -2.666 0.496 -1.540 -0.767 0.435 1.441
C6 -3.362 1.721 -0.976 -0.125 -0.625 -0.117
C7 -3.810 0.391 -0.477 0.800 -0.146 -0.210
C8 1.428 -0.448 -0.021 -1.023 -0.214 0.178
C9 2.436 0.370 0.398 2.744 2.784 -2.163
C10 2.862 0.496 1.699 -0.980 -1.101 1.238
C11 2.175 -0.273 2.676 0.685 0.712 -0.349
C12 2.591 -0.128 4.041 0.172 -0.443 1.823
N13 2.885 -0.100 5.179 -0.363 0.112 -1.722
C14 1.121 -1.116 2.314 0.604 0.897 -0.446
C15 0.753 -1.142 0.970 -0.879 -1.556 0.546
H16 2.966 -1.061 -2.068 0.804 -0.224 0.183
H17 1.692 -0.952 -3.398 0.079 -0.132 0.051
H18 -0.586 -0.580 -2.841 -0.046 -0.115 -0.386
H19 -1.065 0.480 -0.071 -0.081 0.393 0.617
H20 -2.901 0.218 -2.550 -0.136 -0.091 -0.165
H21 -3.994 2.250 -1.644 -0.475 0.358 -0.387
H22 -2.830 2.336 -0.288 0.438 0.295 0.257
H23 -3.564 0.109 0.556 0.084 0.107 -0.688
H24 -4.733 -0.015 -0.837 -0.309 -0.039 -0.102
H25 2.966 1.027 -0.404 -0.955 -1.300 1.454
H26 3.669 1.121 2.045 0.046 0.182 -0.345
H27 0.629 -1.680 3.080 -0.282 -0.248 0.023
H28 -0.053 -1.834 0.709 0.194 0.363 -0.119

NC[C@H]1C[C@H]1/C=C/CCl:

Energy above the relaxed shape: 6.017 eV

atom x y z Fx Fy Fz
N1 -0.425 -0.053 -2.547 -2.188 1.303 4.222
C2 -1.396 -0.457 -1.369 -2.050 -5.534 -4.521
C3 -1.741 0.452 -0.408 0.467 6.543 2.947
C4 -1.851 0.352 1.112 -8.767 -2.907 -0.793
C5 -0.750 0.986 0.883 10.863 -1.941 -2.641
C6 0.444 0.041 1.001 5.647 -0.101 -1.767
C7 1.968 0.404 1.038 -8.641 -0.828 -0.954
C8 3.003 -0.652 0.944 -1.456 3.762 5.537
Cl9 4.047 -0.524 -0.275 2.999 0.059 -3.875
H10 0.338 -0.268 -1.965 2.446 -0.176 -0.440
H11 -0.613 -0.766 -3.172 0.224 -1.758 -1.633
H12 -1.247 -1.485 -0.829 0.601 1.374 -1.327
H13 -2.402 -0.724 -2.012 1.898 0.641 1.611
H14 -2.036 1.429 -0.847 -0.331 -0.696 0.603
H15 -2.173 -0.619 1.391 1.085 -0.876 1.088
H16 -2.588 1.013 1.339 -2.708 1.464 1.152
H17 -0.302 1.922 0.957 -0.983 2.118 0.342
H18 0.265 -1.011 0.634 0.024 0.840 1.070
H19 1.915 1.466 0.974 1.657 0.822 0.273
H20 3.515 -0.444 1.925 0.156 -0.999 -0.797
H21 2.431 -1.484 1.037 -0.944 -3.110 -0.096

O=C(C[C@H]1CO1)SCC1CCC1:

Energy above the relaxed shape: 0.540 eV

atom x y z Fx Fy Fz
O1 1.693 0.106 0.094 -0.532 0.251 0.692
C2 0.875 0.644 0.821 -0.334 -0.611 -1.156
C3 1.101 1.992 1.414 -0.461 0.387 2.128
C4 2.430 1.989 2.106 -0.144 1.833 3.161
C5 2.651 2.902 3.354 -1.298 -2.693 -2.319
O6 2.411 1.474 3.463 0.230 0.421 -0.772
S7 -0.751 -0.004 1.135 0.280 0.343 0.095
C8 -0.679 -1.458 0.102 0.537 -1.793 1.159
C9 -0.966 -1.219 -1.350 1.324 -0.438 0.024
C10 -1.115 -2.457 -2.282 0.670 0.067 0.276
C11 -2.191 -1.679 -3.028 -0.467 0.070 -0.439
C12 -2.358 -0.800 -1.770 1.117 2.541 -1.929
H13 0.301 2.296 2.183 1.045 -0.551 -1.292
H14 1.140 2.711 0.623 -0.190 0.441 -0.600
H15 3.293 1.751 1.531 0.474 -0.344 -0.273
H16 3.633 3.172 3.592 1.149 0.514 0.316
H17 1.828 3.487 3.702 -0.274 0.426 0.114
H18 0.324 -1.936 0.324 -0.899 0.643 -0.644
H19 -1.400 -2.183 0.550 0.204 0.595 -0.359
H20 -0.164 -0.560 -1.739 -0.607 -0.181 -0.003
H21 -0.230 -2.777 -2.811 0.243 0.052 -0.302
H22 -1.478 -3.330 -1.761 -0.400 -0.128 0.305
H23 -1.767 -1.123 -3.860 0.115 0.145 0.057
H24 -3.054 -2.211 -3.421 -0.056 -0.073 0.197
H25 -3.082 -1.166 -1.135 -1.606 -0.806 1.433
H26 -2.492 0.308 -1.919 -0.120 -1.111 0.130

O=C(CCCO)/N=C/[SiH3]:

Energy above the relaxed shape: 1.014 eV

atom x y z Fx Fy Fz
O1 -0.566 -1.802 -0.805 -1.196 -1.360 -0.124
C2 0.121 -0.827 -0.774 1.180 0.094 1.385
C3 1.385 -0.713 -0.023 2.167 0.320 1.802
C4 1.441 -1.474 1.368 -6.025 -0.494 -4.609
C5 0.568 -0.772 2.335 1.896 1.576 3.814
O6 -0.709 -0.412 1.934 0.244 1.066 -0.129
N7 -0.059 0.283 -1.508 -1.986 2.454 -1.882
C8 -1.122 1.002 -1.317 0.781 -0.308 -0.617
Si9 -1.630 2.463 -2.430 0.558 0.733 2.045
H10 1.654 0.372 0.208 -0.382 -1.292 -0.707
H11 2.136 -1.125 -0.739 -0.185 0.371 0.660
H12 2.376 -1.626 1.597 4.878 -0.455 1.833
H13 0.993 -2.479 1.139 0.386 0.598 0.315
H14 1.078 0.216 2.635 -0.697 -1.279 -0.432
H15 0.520 -1.355 3.319 0.053 0.535 -1.165
H16 -1.066 -1.180 1.553 -1.131 -1.424 -0.845
H17 -1.757 0.705 -0.500 -0.493 -0.104 0.476
H18 -0.704 2.507 -3.492 0.800 0.109 -1.031
H19 -1.558 3.760 -1.594 -0.061 -0.916 -0.579
H20 -2.974 2.305 -2.896 -0.787 -0.225 -0.209

CS[C@](O)(C#N)CS:

Energy above the relaxed shape: 1.111 eV

atom x y z Fx Fy Fz
C1 -1.505 1.809 0.080 0.008 -0.003 0.025
S2 0.207 1.303 0.315 -0.031 0.044 0.020
C3 0.014 -0.490 0.020 -0.005 -0.009 -0.027
O4 -0.509 -0.784 -1.242 -0.035 -0.003 0.036
C5 -0.939 -1.023 1.007 0.012 0.007 -0.016
N6 -1.667 -1.429 1.809 -0.005 0.000 0.008
C7 1.383 -1.153 0.245 0.054 0.157 0.000
S8 2.553 -0.804 -1.089 0.506 3.642 0.801
H9 -1.510 2.895 0.110 0.003 0.000 0.002
H10 -1.862 1.468 -0.887 -0.006 -0.005 -0.015
H11 -2.131 1.420 0.879 -0.015 -0.002 0.004
H12 0.207 -0.613 -1.870 0.038 0.015 -0.022
H13 1.245 -2.232 0.230 0.014 -0.049 -0.044
H14 1.793 -0.864 1.209 -0.001 -0.014 0.007
H15 2.771 0.885 -0.735 -0.537 -3.779 -0.775

C[S@](=O)CSSCC1CCC1:

Energy above the relaxed shape: 0.157 eV

atom x y z Fx Fy Fz
C1 0.274 -3.935 -0.593 0.010 -0.006 -0.051
S2 1.142 -2.517 -1.264 -0.020 -0.001 0.016
O3 1.255 -1.535 -0.158 0.004 0.002 -0.006
C4 -0.170 -1.956 -2.391 0.006 -0.007 0.015
S5 -1.789 -1.593 -1.674 -0.001 0.004 0.001
S6 -1.707 0.391 -1.252 -0.009 -0.007 0.050
C7 -1.139 0.460 0.475 -1.876 -0.557 1.333
C8 -0.657 1.864 0.757 -0.072 -0.022 0.091
C9 0.646 2.340 0.076 0.005 0.005 -0.025
C10 1.028 3.037 1.400 0.016 -0.038 0.000
C11 0.028 2.109 2.123 0.011 -0.009 -0.033
H12 -0.648 -3.593 -0.130 -0.019 0.008 0.016
H13 0.935 -4.374 0.149 0.017 -0.004 0.017
H14 0.078 -4.651 -1.390 0.001 0.008 0.010
H15 -0.294 -2.741 -3.140 0.003 0.001 -0.003
H16 0.215 -1.057 -2.869 -0.003 0.009 -0.003
H17 -0.323 -0.253 0.578 -0.057 -0.056 0.062
H18 -2.051 0.154 1.190 2.012 0.649 -1.507
H19 -1.456 2.594 0.604 0.004 0.002 -0.007
H20 1.294 1.488 -0.129 0.006 -0.011 0.005
H21 0.559 2.951 -0.820 0.000 -0.009 0.007
H22 2.070 2.998 1.711 -0.016 0.003 -0.002
H23 0.689 4.071 1.416 -0.005 0.022 0.000
H24 -0.576 2.524 2.928 -0.010 0.005 0.014
H25 0.517 1.198 2.469 -0.008 0.007 -0.001

O=C(CCC(=O)[N+](=O)[O-])Oc1ccccc1:

Energy above the relaxed shape: 0.575 eV

atom x y z Fx Fy Fz
O1 0.773 0.602 0.380 0.277 -0.248 -0.301
C2 0.590 -0.215 -0.480 -0.599 0.062 -1.113
C3 1.216 -0.252 -1.901 6.718 0.418 6.909
C4 2.194 0.974 -1.963 -1.047 -0.455 -0.795
C5 1.366 2.216 -2.049 0.137 0.047 -0.026
O6 0.201 2.327 -2.210 -0.012 0.011 -0.006
N7 2.200 3.525 -1.948 -0.090 0.075 0.021
O8 1.583 4.562 -1.842 0.019 0.003 -0.004
O9 3.414 3.393 -2.003 0.048 -0.024 0.005
O10 -0.278 -1.246 -0.390 -0.035 -0.063 0.192
C11 -1.045 -1.330 0.776 -0.010 -0.032 0.051
C12 -0.824 -2.402 1.620 -0.007 -0.012 0.007
C13 -1.624 -2.543 2.750 0.023 -0.028 0.020
C14 -2.622 -1.615 3.019 -0.036 -0.016 0.046
C15 -2.826 -0.543 2.156 0.022 0.029 -0.039
C16 -2.035 -0.393 1.023 -0.004 -0.026 0.030
H17 0.561 -0.306 -2.597 -4.247 -0.312 -4.548
H18 1.899 -1.157 -1.852 -1.023 0.776 -0.448
H19 2.801 0.915 -2.866 0.051 0.097 -0.019
H20 2.887 1.079 -1.130 -0.187 -0.330 0.080
H21 -0.042 -3.111 1.390 -0.001 -0.004 -0.004
H22 -1.462 -3.377 3.418 -0.010 0.021 -0.017
H23 -3.242 -1.726 3.898 0.020 0.005 -0.025
H24 -3.600 0.182 2.364 -0.001 -0.002 0.001
H25 -2.175 0.437 0.346 -0.006 0.012 -0.015

C=C(C)/C=C\C=C\c1cccs1:

Energy above the relaxed shape: 0.336 eV

atom x y z Fx Fy Fz
C1 -0.137 0.324 -4.528 -0.761 0.608 1.512
C2 -0.041 0.216 -3.180 -0.832 0.440 0.246
C3 1.086 -0.520 -2.528 0.410 0.049 -1.268
C4 -1.114 0.842 -2.326 1.032 -0.699 -3.220
C5 -1.280 0.848 -1.027 -0.859 0.596 3.117
C6 -0.473 0.289 0.059 0.215 0.019 -0.443
C7 -0.824 0.451 1.360 0.793 -0.583 -0.988
C8 -0.086 -0.093 2.461 -0.071 -0.020 1.243
C9 -0.437 0.044 3.808 0.423 0.125 -1.037
C10 0.495 -0.570 4.658 -0.077 -0.333 2.533
C11 1.518 -1.187 3.985 0.542 -0.419 1.560
S12 1.379 -1.012 2.340 -0.439 0.344 -1.592
H13 0.593 -0.063 -5.184 0.637 -0.433 -0.528
H14 -0.967 0.880 -4.943 0.024 -0.065 -0.151
H15 0.723 -1.371 -1.981 -0.030 -0.284 0.383
H16 1.761 -0.877 -3.317 -0.135 -0.065 0.221
H17 1.674 0.137 -1.906 0.069 0.121 0.439
H18 -1.870 1.311 -2.945 -0.088 0.162 0.156
H19 -2.166 1.405 -0.631 0.689 -0.534 -0.486
H20 0.452 -0.256 -0.206 -0.721 0.357 0.414
H21 -1.711 0.985 1.625 -0.482 0.307 0.025
H22 -1.283 0.625 4.141 -0.080 -0.090 -0.042
H23 0.385 -0.588 5.799 0.282 0.029 -1.951
H24 2.362 -1.753 4.394 -0.540 0.367 -0.142